**Isomers (computed, gas phase, 298.15 K)**

C18H32N2S (±1.3 kJ/mol)

isomer: enthalpy above the lowest of these (kJ/mol)
C1C[C@@H]2CCN(C[C@@H]3NCC[C@@H]4CSCC[C@H]43)CC[C@@H]2C1: 5.4
C1C[C@@H]2CCN(C[C@@H]3NCC[C@@H]4CSCC[C@@H]43)CC[C@H]2C1: 21.8
C1C[C@@H]2CCN(C[C@@H]3NCC[C@@H]4CSCC[C@@H]43)CC[C@@H]2C1: 9.2
C1C[C@@H]2CCN(C[C@@H]3NCC[C@@H]4CSCC[C@H]43)CC[C@H]2C1: 0.0

C13H16N3O4PS (±1.3 kJ/mol)

CP(C)c1cc(SC(=O)[C@@H]2[C@@H](NN)N2C=O)cc(C(=O)O)c1: 0.8
CP(C)c1cc(SC(=O)[C@@H]2[C@H](NN)N2C=O)cc(C(=O)O)c1: 0.0

C8H8N2O (±2 kJ/mol)

C#Cc1cnncc1COC: 347.0
N#Cc1cc(C2CCC2)no1: 264.7
CC(=[N+]=[N-])Oc1ccccc1: 240.0
Cc1cc(-c2ccco2)n[nH]1: 101.8
OCc1ccc2nc[nH]c2c1: 0.0
Nc1ccc2cc(N)oc2c1: 13.8
O=Cc1ccnc(C2CC2)n1: 118.4
Cc1cc(CO)cc(C#N)n1: 53.9

C7H11FO (±0.8 kJ/mol)

C=C(C)/C=C(/O)CCF: 10.8
C=C(C)/C=C(\O)CCF: 0.0

C10H13F3O2 (±1 kJ/mol)

C=C[C@@H](CC(C)=O)OC/C=C\C(F)(F)F: 13.7
C=C[C@@H](CC(C)=O)OC/C=C/C(F)(F)F: 0.0

C4H10O2SSi (±0.8 kJ/mol)

CS(=O)(=O)[C@@H]1C[C@@H]1[SiH3]: 2.8
CS(=O)(=O)[C@@H]1C[C@H]1[SiH3]: 0.0

C10H19NO (±0.9 kJ/mol)

CC(=O)N[C@@H]1CC[C@H](C(C)C)C1: 0.0
CC(=O)N[C@@H]1CC[C@@H](C(C)C)C1: 1.2

C12H14O (±1 kJ/mol)

CC/C=C/C=C\C=C\c1ccco1: 5.7
CC/C=C/C=C/C=C/c1ccco1: 0.0
CC/C=C/C=C/C=C\c1ccco1: 7.1
CC/C=C/C=C\C=C/c1ccco1: 14.7